## Computed electron affinities of radicals (gas phase, 298.15 K, machine-learned potential, ±0.5 kcal/mol)

radical: anion | electron affinity (kcal/mol)
[NH]Cc1cc(O)on1: [NH-]Cc1cc(O)on1 | 27.2
[NH]Cc1cc(O)no1: [NH-]Cc1cc(O)no1 | 30.6
[NH]c1cc(C2CC2)on1: [NH-]c1cc(C2CC2)on1 | 43.1
[NH]c1cc(C2CC2)no1: [NH-]c1cc(C2CC2)no1 | 47.2
[NH]c1cc(Br)no1: [NH-]c1cc(Br)no1 | 57.8
[NH]c1cc(C=O)no1: [NH-]c1cc(C=O)no1 | 58.9
NCc1cc([O])no1: NCc1cc([O-])no1 | 63.1
NCc1cc([O])on1: NCc1cc([O-])on1 | 63.3